# Proton affinities (calculated, gas phase, 298.15 K, ±0.02 eV)

## CSC(CO)CCCl

ion formed: atom, proton affinity (eV)
C[SH+]C(CO)CCCl: S, 8.870
CSC(C[OH2+])CCCl: O, 8.729

## CSCC(O)CO

C[SH+]CC(O)CO: S, 8.902
CSCC(O)C[OH2+]: O, 8.781
CSCC([OH2+])CO: O, 8.734

## CSCCCO

C[SH+]CCCO: S, 8.834

## C[Si](C)(C)C(CO)Cc1ccc([N+](=O)[O-])cc1

C[Si](C)(C)C(C[OH2+])Cc1ccc([N+](=O)[O-])cc1: O, 8.507

## C[Si](C)(C)CC(CO)B(O)O

C[Si](C)(C)CC(C[OH2+])B(O)O: O, 8.803

## Cc1ccc(C(CO)CO)cc1

Cc1ccc(C(CO)C[OH2+])cc1: O, 9.025

## Cc1ccc(CC(CO)C(C)C)cc1

Cc1ccc(CC(C[OH2+])C(C)C)cc1: O, 8.847

## Cc1ccc(CC(CO)C2CCC2)cc1

Cc1ccc(CC(C[OH2+])C2CCC2)cc1: O, 8.867